Geometry of Nc1ccc(/C=C/CBr)cc1, C9H10BrN, calculated (gas phase, Å, at the energy minimum)

21
Nc1ccc(/C=C/CBr)cc1 C9H10BrN
H -2.909 -0.867 1.647
H -3.904 2.284 0.214
C 2.450 -0.422 -0.683
Br 4.037 -1.655 -2.705
H 3.678 -2.131 -0.287
C -0.200 1.028 -0.337
N -3.646 1.566 0.869
H -4.409 0.934 1.045
H 4.586 -0.619 -0.536
H -1.630 2.610 -0.499
H 2.436 0.568 -1.124
C 0.089 -0.253 0.148
C -2.429 0.944 0.598
C -1.432 1.617 -0.117
C -0.914 -0.914 0.860
H 0.544 1.575 -0.899
H -0.720 -1.907 1.245
C 1.375 -0.919 -0.057
C -2.153 -0.332 1.086
C 3.707 -1.187 -0.821
H 1.446 -1.922 0.353

Rotational constants (GHz): 3.164, 0.220, 0.214